Calculated isomers of C10H12OS (isolated molecules, 298.15 K, from a machine-learned potential, ±0.9 kJ/mol)

isomer	ΔH relative to the lowest isomer listed (kJ/mol)
C#C[C@H](C=C)S/C=C/CC(C)=O	2.8
C#C[C@H](C=C)S/C=C\CC(C)=O	0.0